Isomers, computed (gas phase, 298.15 K):

C15H18F3NO2 (±0.3 kcal/mol):

isomer: enthalpy above the lowest of these (kcal/mol)
COc1ccc(/N=C\C2CCCCC2)c(OC(F)(F)F)c1: 1.4
COc1ccc(/N=C/C2CCCCC2)c(OC(F)(F)F)c1: 0.0

C17H16O (±0.8 kcal/mol):

C#CCc1cccc(Cc2ccc(OC)cc2)c1: 57.8
Cc1ccc(CC=C=COc2ccccc2)cc1: 55.0
COc1ccc(CC=C=Cc2ccccc2)cc1: 53.5
C=CC/C=C\c1cccc(Oc2ccccc2)c1: 42.2
C(=C/Oc1ccccc1)/C=C/Cc1ccccc1: 39.9
C=Cc1cccc(/C=C/c2ccc(OC)cc2)c1: 38.0
Cc1ccc(/C=C/C=C\Oc2ccccc2)cc1: 34.5
O=C(Cc1ccccc1)c1cccc(C2CC2)c1: 26.5
C1=C(c2ccccc2)[C@H](Oc2ccccc2)CC1: 23.4
O=C(/C=C/Cc1ccccc1)Cc1ccccc1: 20.1
C=Cc1cccc(C(=O)CCc2ccccc2)c1: 18.1
O=C(c1ccccc1)c1ccc2c(c1)CCCC2: 0.0